# Vibrations, calculated (isolated molecules, harmonic)

## C(=C/N1CCc2ccccc2SC1)/COc1ccccc1, C18H19NOS

Harmonic vibrations (cm^-1): 16, 26, 34, 64, 73, 99, 122, 143, 160, 236, 244, 256, 292, 298, 327, 370, 391, 419, 425, 443, 453, 458, 505, 517, 534, 560, 590, 618, 624, 675, 688, 697, 705, 734, 748, 765, 766, 790, 814, 832, 850, 885, 898, 910, 961, 965, 966, 977, 981, 996, 998, 1000, 1012, 1034, 1050, 1055, 1059, 1086, 1096, 1104, 1149, 1170, 1171, 1176, 1193, 1204, 1221, 1230, 1267, 1271, 1295, 1299, 1306, 1322, 1328, 1347, 1359, 1372, 1394, 1404, 1434, 1457, 1470, 1480, 1483, 1492, 1506, 1515, 1529, 1539, 1614, 1634, 1637, 1651, 1695, 3027, 3035, 3043, 3061, 3078, 3082, 3128, 3134, 3156, 3172, 3182, 3186, 3189, 3194, 3197, 3203, 3208, 3211, 3221
Zero-point energy: 872 kJ/mol
Entropy at 298.15 K (vibrations below 60 cm^-1 counted as 60): 570.7 J/(mol K)
Rotational constants (GHz): 0.509, 0.149, 0.124

## C(=C\N1CCc2ccccc2SC1)/COc1ccccc1, C18H19NOS

Harmonic vibrations (cm^-1): 11, 23, 38, 52, 77, 98, 139, 150, 196, 212, 234, 267, 279, 298, 317, 350, 373, 412, 420, 451, 455, 475, 497, 518, 532, 552, 566, 585, 618, 631, 676, 691, 702, 748, 763, 766, 787, 795, 810, 825, 829, 885, 896, 924, 960, 965, 972, 976, 984, 994, 1000, 1009, 1014, 1038, 1051, 1057, 1062, 1086, 1103, 1126, 1149, 1169, 1172, 1176, 1192, 1197, 1219, 1229, 1253, 1262, 1295, 1298, 1304, 1323, 1333, 1334, 1357, 1372, 1383, 1391, 1408, 1426, 1461, 1471, 1481, 1489, 1500, 1510, 1510, 1532, 1614, 1635, 1637, 1650, 1714, 3020, 3033, 3048, 3060, 3086, 3094, 3102, 3128, 3140, 3172, 3181, 3184, 3186, 3188, 3197, 3202, 3208, 3209, 3242
Zero-point energy: 870 kJ/mol
Entropy at 298.15 K (vibrations below 60 cm^-1 counted as 60): 569.2 J/(mol K)
Rotational constants (GHz): 0.439, 0.187, 0.160

## C(=C/N1CNCC[C@@H]1N[C@@]12CCC[C@H]1CCOC2)/c1cnnnc1, C17H26N6O

Harmonic vibrations (cm^-1): 23, 35, 44, 58, 66, 100, 105, 126, 135, 174, 179, 195, 224, 241, 247, 290, 316, 323, 346, 369, 373, 398, 403, 432, 446, 465, 486, 507, 520, 522, 554, 584, 608, 643, 661, 672, 726, 751, 770, 784, 791, 808, 814, 825, 853, 866, 885, 906, 910, 924, 937, 947, 948, 962, 975, 980, 1000, 1002, 1019, 1024, 1038, 1054, 1059, 1063, 1075, 1090, 1099, 1107, 1121, 1130, 1137, 1158, 1170, 1178, 1200, 1206, 1208, 1228, 1235, 1240, 1250, 1258, 1261, 1278, 1279, 1292, 1314, 1318, 1327, 1332, 1342, 1357, 1361, 1364, 1373, 1375, 1380, 1383, 1398, 1405, 1410, 1414, 1420, 1458, 1472, 1483, 1486, 1494, 1499, 1502, 1505, 1507, 1507, 1517, 1525, 1555, 1611, 1704, 2946, 2972, 2982, 2985, 2992, 3026, 3031, 3050, 3051, 3053, 3059, 3064, 3088, 3095, 3100, 3102, 3102, 3104, 3116, 3117, 3120, 3161, 3174, 3215, 3502, 3520
Zero-point energy: 1140 kJ/mol
Entropy at 298.15 K (vibrations below 60 cm^-1 counted as 60): 616.2 J/(mol K)
Rotational constants (GHz): 0.292, 0.244, 0.186

## C(=C/N1CNCC[C@@H]1N[C@]12CCC[C@H]1CCOC2)/c1cnnnc1, C17H26N6O

Harmonic vibrations (cm^-1): 19, 30, 35, 65, 69, 98, 104, 115, 128, 171, 179, 192, 195, 218, 242, 265, 291, 321, 333, 350, 367, 379, 408, 428, 466, 493, 510, 523, 536, 554, 574, 599, 627, 638, 669, 671, 702, 752, 756, 762, 783, 786, 801, 820, 847, 861, 867, 900, 904, 922, 929, 946, 947, 953, 960, 961, 975, 1003, 1011, 1013, 1040, 1056, 1060, 1063, 1082, 1084, 1092, 1102, 1107, 1134, 1144, 1174, 1176, 1182, 1194, 1203, 1213, 1228, 1241, 1250, 1258, 1261, 1269, 1274, 1290, 1312, 1318, 1323, 1324, 1334, 1336, 1342, 1368, 1376, 1377, 1379, 1391, 1392, 1401, 1409, 1410, 1421, 1428, 1476, 1486, 1490, 1494, 1494, 1496, 1502, 1514, 1517, 1526, 1526, 1528, 1548, 1605, 1669, 2971, 2996, 2998, 3027, 3035, 3044, 3046, 3056, 3059, 3064, 3068, 3073, 3081, 3086, 3097, 3113, 3116, 3117, 3118, 3142, 3164, 3171, 3177, 3183, 3514, 3547
Zero-point energy: 1141 kJ/mol
Entropy at 298.15 K (vibrations below 60 cm^-1 counted as 60): 621.6 J/(mol K)
Rotational constants (GHz): 0.341, 0.176, 0.141

## C(=C/c1[nH]cc2cnnnc12)/c1nncs1, C9H6N6S

Harmonic vibrations (cm^-1): 33, 68, 111, 117, 158, 204, 220, 236, 271, 417, 438, 452, 533, 566, 574, 591, 599, 631, 660, 688, 707, 752, 763, 778, 782, 819, 824, 862, 902, 919, 949, 959, 963, 996, 1074, 1090, 1155, 1185, 1206, 1241, 1254, 1261, 1312, 1354, 1410, 1444, 1448, 1459, 1467, 1493, 1546, 1562, 1626, 1654, 3169, 3172, 3192, 3237, 3250, 3274
Zero-point energy: 395 kJ/mol
Entropy at 298.15 K (vibrations below 60 cm^-1 counted as 60): 456.7 J/(mol K)
Rotational constants (GHz): 1.732, 0.224, 0.198

## C(=C\c1[nH]cc2cnnnc12)/c1nncs1, C9H6N6S

Harmonic vibrations (cm^-1): 30, 56, 56, 110, 154, 176, 212, 256, 277, 352, 366, 421, 504, 553, 570, 595, 595, 627, 630, 657, 669, 730, 730, 760, 783, 807, 816, 840, 869, 893, 914, 951, 957, 992, 1072, 1110, 1153, 1175, 1216, 1231, 1254, 1274, 1311, 1340, 1369, 1392, 1428, 1459, 1468, 1478, 1537, 1562, 1639, 1670, 3162, 3171, 3194, 3250, 3280, 3644
Zero-point energy: 393 kJ/mol
Entropy at 298.15 K (vibrations below 60 cm^-1 counted as 60): 470.0 J/(mol K)
Rotational constants (GHz): 1.309, 0.218, 0.187